# Calculated binding of pairs of molecules (gas phase, best geometry found, against the relaxed molecules far apart, ±0.004 eV)

pair: binding energy (eV) | closest contact
S (hydrogen sulfide) with CC(=O)O (acetic acid): 0.234 | H···O 2.33 Å

11
S and CC(=O)O, binding energy 0.234 eV
S 1.71 -2.52 -1.10
H 2.13 -1.83 -2.17
H 0.44 -2.15 -1.28
C -1.12 1.51 0.87
C -0.44 0.33 0.25
O -0.96 -0.45 -0.50
O 0.84 0.24 0.64
H -2.17 1.51 0.60
H -1.01 1.47 1.96
H -0.65 2.43 0.52
H 1.23 -0.53 0.20